Binding of pairs of molecules, calculated (gas phase, best geometry found, against the relaxed molecules far apart, machine-learned potential, ±0.4 kJ/mol):

pair: binding energy (kJ/mol); closest contact
CC=C=CCC with C=C: 8.6; H···H 2.45 Å
CCCC1CC1 with C1CCOC1: 13.9; H···H 2.40 Å
COCC(=N)N with c1ccsc1: 16.4; N···H 2.48 Å
CC#CC(N)=O with CC=O: 33.5; H···O 2.02 Å